Electron affinities of radicals, calculated (gas phase, 298.15 K, ±0.4 kcal/mol)

radical        anion           electron affinity (kcal/mol)
[NH]CC1=NOCC1  [NH-]CC1=NOCC1  29.4